Calculated geometry (isolated molecules, Å, at the energy minimum)

**C1=C[C@H]2C=C([C@@H]3CO3)[C@@H](C1)C2, C10H12O**

23
C10H12O
H 1.187 1.008 2.507
H -2.526 -1.514 -0.383
C 1.694 1.306 0.419
C -0.553 0.700 1.188
C -0.869 -0.302 0.361
H -1.210 1.509 1.472
H 2.305 1.235 -1.590
H 2.147 2.272 0.603
C 1.162 -0.898 1.377
C 0.927 0.613 1.527
H 0.727 -1.438 2.217
H 0.486 -0.497 -1.971
C 0.355 -1.160 0.099
C -2.147 -0.497 -0.344
H -1.912 1.241 -1.669
O -3.157 0.486 -0.126
H 0.117 -2.212 -0.063
C 1.140 -0.597 -1.100
H -3.220 0.055 -2.205
C 1.774 0.736 -0.788
C -2.564 0.413 -1.421
H 1.922 -1.305 -1.388
H 2.217 -1.153 1.280

Rotational constants (GHz): 2.164, 0.882, 0.833

**C=C(CO/C=C/C(=O)O)OC(C)=O, C8H10O5**

23
C8H10O5
H 1.036 0.113 0.565
C 0.735 -1.794 -0.362
H 0.267 -1.125 1.592
H 1.040 -1.106 -4.238
H 1.183 -3.253 1.059
H -0.284 -0.083 -3.702
C -1.467 0.764 0.894
O -2.754 2.872 2.249
H 1.462 -3.727 -0.718
C -0.925 1.360 1.966
C -1.679 2.446 2.596
O 1.971 0.243 -1.603
O -0.955 -0.238 0.173
C 0.793 -0.223 -3.652
C 0.326 -0.713 0.584
C 1.202 -0.433 -2.229
O -1.015 2.950 3.661
C 1.153 -2.996 0.012
H -1.576 3.654 4.010
H -2.430 1.083 0.520
H 1.305 0.647 -4.048
H 0.028 1.091 2.390
O 0.582 -1.531 -1.718

Rotational constants (GHz): 1.505, 0.331, 0.304

**C=C(CO/C=C\C(=O)O)OC(C)=O, C8H10O5**

23
C8H10O5
H 3.341 3.187 0.507
H -1.407 1.428 -2.856
O -1.786 -0.076 -0.896
H 0.047 1.655 -1.881
H -1.039 -1.712 1.896
H -4.039 -1.062 -0.155
H 0.147 0.725 -3.396
C 2.339 0.374 1.463
H 1.444 -1.457 1.988
C -1.965 -0.979 0.134
C -0.743 -1.393 0.895
H -3.365 -1.975 1.320
O 3.441 2.359 0.993
O 1.402 2.107 0.098
H 3.257 0.099 1.957
C 2.296 1.667 0.781
C 1.320 -0.497 1.496
C -0.476 0.964 -2.542
H -0.224 -2.200 0.381
C -0.749 -0.278 -1.761
O 0.117 -0.255 0.971
O -0.162 -1.321 -1.844
C -3.197 -1.361 0.449

Rotational constants (GHz): 1.294, 0.505, 0.417

**Cc1cc(O)cc(C(=O)O)c1/C=N/O, C9H9NO4**

23
C9H9NO4
H -2.088 -2.655 0.362
C 1.746 1.787 -0.233
O -1.540 1.019 3.290
H -0.690 -2.796 -0.715
H -2.258 -0.996 1.916
C 0.104 1.380 1.567
O 0.926 -1.473 -3.584
C 0.811 -0.625 -1.563
H 0.292 -1.723 -4.259
O 2.260 2.677 0.646
C -0.900 -0.886 0.257
O 2.153 1.717 -1.366
C 0.168 -0.167 -0.319
N 0.099 -1.050 -2.534
C -1.442 -0.451 1.461
C -0.950 0.671 2.115
H 2.932 3.164 0.154
C 0.656 0.965 0.355
C -1.474 -2.129 -0.366
H -1.107 1.800 3.641
H 0.498 2.256 2.062
H -2.087 -1.884 -1.231
H 1.891 -0.601 -1.656

Rotational constants (GHz): 0.860, 0.584, 0.352

**CN(/C=C/C1CCC1)COc1ccccc1, C14H19NO**

35
C14H19NO
H 1.555 5.596 0.827
H -0.920 -2.658 1.793
H 1.891 0.480 -2.152
H 2.149 -0.208 -0.523
H 3.578 1.493 -1.047
C 3.369 4.651 0.162
C 1.193 3.608 0.144
H 0.130 3.629 0.332
H 4.979 3.440 -0.566
C 3.918 3.493 -0.364
C -2.445 -3.960 0.955
H -3.751 -1.685 1.192
H -1.071 -1.238 -2.826
H -1.816 -4.846 1.014
H -2.890 -3.930 3.096
C -0.118 -1.353 -0.296
C 1.752 2.443 -0.387
H 0.629 -1.494 0.476
C -3.340 -3.602 2.160
O 0.882 1.423 -0.620
H -2.885 -1.443 2.722
C -3.024 -2.117 1.880
C -0.590 -0.338 -2.447
C 3.121 2.382 -0.641
N 0.371 -0.700 -1.427
C -1.763 -2.575 1.103
C 1.998 4.700 0.416
C -1.357 -1.826 -0.115
C 1.414 0.228 -1.203
H -1.360 0.339 -2.067
H -4.380 -3.917 2.136
H -0.066 0.148 -3.267
H -3.027 -3.996 0.033
H 3.995 5.505 0.375
H -2.121 -1.673 -0.869

Rotational constants (GHz): 1.240, 0.181, 0.169

**COC(=O)c1cc[nH]n1, C5H6N2O2**

15
C5H6N2O2
H 3.375 -1.656 -0.173
H -1.323 1.834 2.653
C 0.430 -0.503 -0.659
H -2.263 0.503 -1.205
H 2.066 -2.500 -1.048
C -0.504 0.301 0.150
C -2.275 1.428 0.800
C -1.788 0.710 -0.264
N -1.303 1.409 1.745
O 1.582 -0.754 -0.034
H -3.208 1.936 0.959
O 0.164 -0.888 -1.772
C 2.502 -1.535 -0.804
H 2.759 -1.018 -1.725
N -0.214 0.730 1.377

Rotational constants (GHz): 4.732, 1.071, 0.878